**Enthalpies of isomers, calculated (isolated molecules, 298.15 K)**

**C10H19F3N6O4 (±1 kcal/mol)**

isomer: relative enthalpy (kcal/mol)
- CO[C@@](NNC(F)(F)F)(c1c[nH]nc1O)N(CN)COCCO: 0.0
- NN(/C=C/NO)[C@@]1(NO)CCCN(CO/C=N/O)[C@@H]1C(F)(F)F: 98.7

**C15H21P (±0.3 kcal/mol)**

- CP(C)[C@@H]1CCC=C[C@H]1Cc1ccccc1: 0.0
- CP(C)[C@@H]1CCC=C[C@@H]1Cc1ccccc1: 0.9